## Electron affinities of radicals (computed, gas phase, 298.15 K, machine-learned potential, ±2 kJ/mol)

radical: anion, electron affinity (kJ/mol)
- COC(=O)C1=C[N]C(C=O)=N1: COC(=O)c1c[n-]c(C=O)n1, 370